**Isomers, computed (isolated molecules, 298.15 K)**

C6H12O4 (±0.5 kcal/mol)

isomer                       relative enthalpy (kcal/mol)
CC(=O)OC[C@@H](O)[C@@H](C)O  0.0
COC(C)(CC(=O)O)OC            9.2
COC[C@@H](O)[C@H](O)C(C)=O   21.8
COC[C@@](O)(OC)C(C)=O        28.3

C7H9ClO3 (±0.2 kcal/mol)

isomer                 relative enthalpy (kcal/mol)
COC(=O)C/C=C/C(=O)CCl  0.0
COC(=O)C/C=C\C(=O)CCl  0.2

C14H24N2O6S2 (±0.3 kcal/mol)

isomer                                                              relative enthalpy (kcal/mol)
CN1C[C@@H](S(C)(=O)=O)C[C@H](O)[C@@H]1C(=O)O[C@]12COCN[C@H]1CCS2    4.2
CN1C[C@@H](S(C)(=O)=O)C[C@H](O)[C@H]1C(=O)O[C@@]12COCN[C@H]1CCS2    4.5
CN1C[C@@H](S(C)(=O)=O)C[C@H](O)[C@@H]1C(=O)O[C@@]12COCN[C@@H]1CCS2  0.0
CN1C[C@@H](S(C)(=O)=O)C[C@H](O)[C@@H]1C(=O)O[C@@]12COCN[C@H]1CCS2   3.2

C11H10BrN3 (±0.7 kcal/mol)

isomer                        relative enthalpy (kcal/mol)
Cc1cc(Br)[nH]c1/C=N/c1ccncc1  13.6
NCc1cc(-c2ccccc2)nc(Br)n1     0.0

C8H14S2 (±0.2 kcal/mol)

isomer                    relative enthalpy (kcal/mol)
C1CS[C@@H]2CSCC[C@@H]2C1  0.0
C1CS[C@@H]2CSCC[C@H]2C1   2.4

C8H18BN3O2 (±0.6 kcal/mol)

isomer                                     relative enthalpy (kcal/mol)
NN[C@@H]1CC[C@@H]2CCN[C@@H]2[C@@H]1B(O)O   8.1
N[C@@H](B(O)O)[C@@H]1CN[C@H]2CCN[C@@H]2C1  0.0

C7H12O3 (±0.2 kcal/mol)

isomer              relative enthalpy (kcal/mol)
COC(=O)/C=C(\C)CCO  2.3
COC(=O)/C=C(/C)CCO  0.0

C6H10BNO4 (±0.2 kcal/mol)

isomer                   relative enthalpy (kcal/mol)
CC(=O)CCC(=O)/N=C/B(O)O  0.0
CC(=O)CCC(=O)/N=C\B(O)O  0.8